Calculated positions (Å), relaxed positions (Å), forces (eV/Å, ±0.009) and work on the way back, half of force times distance (eV), distorted molecules. Atoms in the order of the SMILES, hydrogens last

CC(=O)N/C=C/C=C\C=C\c1cccs1

atom x y z x0 y0 z0 Fx Fy Fz work
C1 -2.352 1.165 -5.339 -2.356 1.189 -5.334 1.693 -1.119 0.175 -0.016
C2 -3.015 1.111 -3.980 -2.935 1.082 -3.948 20.942 -2.369 -2.661 0.829
O3 -4.031 1.158 -3.689 -4.119 1.216 -3.718 -18.635 1.314 4.349 0.795
N4 -1.947 0.846 -2.982 -2.026 0.795 -2.958 -4.306 0.130 1.082 0.180
C5 -2.346 0.558 -1.540 -2.394 0.628 -1.630 -13.153 4.232 -14.853 1.132
C6 -1.448 0.405 -0.851 -1.525 0.346 -0.644 9.350 -3.183 17.494 1.545
C7 -1.838 0.221 0.777 -1.955 0.184 0.723 -9.272 3.535 -13.332 0.837
C8 -1.252 -0.139 1.738 -1.164 -0.104 1.783 7.899 -3.541 11.219 0.538
C9 0.154 -0.291 1.709 0.262 -0.308 1.743 7.773 -1.154 2.976 0.480
C10 1.039 -0.562 2.893 0.996 -0.595 2.837 -2.199 1.043 -5.593 0.187
C11 2.479 -0.773 2.888 2.425 -0.815 2.866 -1.065 -0.007 -2.821 0.060
C12 3.239 -1.174 3.929 3.185 -1.126 3.968 -1.286 0.297 0.541 0.052
C13 4.559 -1.455 3.691 4.564 -1.286 3.672 2.536 2.057 -3.488 0.213
C14 4.950 -1.026 2.404 4.835 -1.096 2.347 -1.868 -1.482 -2.311 0.225
S15 3.425 -0.725 1.327 3.419 -0.721 1.456 1.151 -0.034 3.565 0.226
H16 -2.890 1.900 -5.833 -2.843 2.012 -5.850 -0.450 1.644 -1.438 0.094
H17 -2.573 0.228 -5.856 -2.582 0.272 -5.876 0.023 -0.010 0.116 -0.001
H18 -1.194 1.297 -5.361 -1.279 1.342 -5.336 -2.305 0.070 0.219 0.102
H19 -1.029 0.697 -3.285 -1.056 0.705 -3.205 1.197 -0.262 -0.144 -0.023
H20 -3.471 0.730 -1.398 -3.454 0.748 -1.461 2.033 -0.509 0.039 0.011
H21 -0.465 0.267 -0.922 -0.474 0.237 -0.883 3.564 -0.146 -1.280 -0.039
H22 -2.944 0.258 0.835 -3.016 0.310 0.903 0.514 0.388 -0.054 -0.010
H23 -1.573 -0.303 2.799 -1.633 -0.193 2.757 -0.661 0.224 -1.248 0.058
H24 0.928 -0.193 0.869 0.767 -0.228 0.785 -2.138 0.038 0.234 0.162
H25 0.468 -0.617 3.735 0.498 -0.678 3.798 -0.847 -0.372 2.823 0.088
H26 2.764 -1.140 4.861 2.758 -1.235 4.953 -0.318 -0.379 1.399 0.083
H27 5.390 -1.560 4.325 5.319 -1.529 4.403 0.383 -0.678 1.381 0.030
H28 5.802 -1.220 1.694 5.786 -1.153 1.847 -0.556 0.273 1.613 0.137

Sum of the work: 7.975 eV. Energy above the relaxed shape: 7.847 eV

CS[C@@H](CC=O)CCC#N

atom x y z x0 y0 z0 Fx Fy Fz work
C1 0.582 0.936 2.196 0.582 0.936 2.196 0.001 -0.441 -0.167 0.000
S2 -0.216 1.524 0.688 -0.216 1.524 0.688 -0.296 1.485 -0.055 0.000
C3 -0.469 0.119 -0.369 -0.380 -0.036 -0.245 3.511 -5.184 5.252 0.884
C4 -1.850 -0.362 -0.460 -1.850 -0.362 -0.460 -1.527 0.798 -1.100 0.000
C5 -2.573 -0.773 0.794 -2.573 -0.773 0.794 0.354 0.048 0.261 0.000
O6 -2.029 -1.038 1.838 -2.029 -1.038 1.838 -0.058 0.021 -0.055 0.000
C7 0.356 0.041 -1.580 0.356 0.041 -1.580 -0.099 1.007 -1.813 0.000
C8 1.856 0.301 -1.440 1.856 0.301 -1.440 -0.145 0.035 0.254 0.000
C9 2.513 -0.733 -0.640 2.513 -0.733 -0.640 -0.030 -0.027 0.062 0.000
N10 2.995 -1.556 0.014 2.995 -1.556 0.014 0.015 0.001 -0.016 0.000
H11 1.542 0.477 1.973 1.542 0.477 1.973 0.000 -0.019 0.003 0.000
H12 -0.067 0.231 2.706 -0.067 0.231 2.706 0.004 -0.021 0.001 0.000
H13 0.740 1.812 2.820 0.740 1.812 2.820 -0.063 0.079 -0.101 0.000
H14 0.068 -0.811 0.378 0.068 -0.811 0.378 -1.277 2.314 -1.724 0.000
H15 -1.964 -1.190 -1.170 -1.964 -1.190 -1.170 0.097 0.043 -0.002 0.000
H16 -2.380 0.487 -0.899 -2.380 0.487 -0.899 -0.780 -0.167 -0.104 0.000
H17 -3.670 -0.849 0.702 -3.670 -0.849 0.702 0.044 -0.015 -0.075 0.000
H18 -0.070 0.842 -2.187 -0.070 0.842 -2.187 0.403 0.051 -0.758 0.000
H19 0.200 -0.896 -2.120 0.200 -0.896 -2.120 -0.112 0.014 0.164 0.000
H20 2.018 1.261 -0.951 2.018 1.261 -0.951 0.013 -0.002 -0.008 0.000
H21 2.331 0.334 -2.419 2.331 0.334 -2.419 -0.058 -0.018 -0.019 0.000

Sum of the work: 0.884 eV. Energy above the relaxed shape: 1.012 eV

C=C(C)/C(=C/c1ccc(OC)cc1)C1CC1

atom x y z x0 y0 z0 Fx Fy Fz work
C1 -2.693 -3.022 -0.348 -2.639 -2.966 -0.269 3.686 8.126 3.290 0.457
C2 -2.723 -1.763 0.311 -2.735 -1.782 0.347 -3.760 -4.359 -0.036 0.063
C3 -4.037 -1.298 0.981 -4.008 -1.341 1.014 2.821 -0.584 1.533 0.079
C4 -1.668 -0.878 0.455 -1.587 -0.845 0.427 5.535 3.125 -0.973 0.289
C5 -0.891 -0.591 -0.661 -0.858 -0.589 -0.677 -0.309 -1.063 -1.822 0.008
C6 0.293 0.340 -0.892 0.295 0.305 -0.839 -1.797 1.788 3.582 0.062
C7 1.335 0.145 -1.811 1.243 0.000 -1.814 -11.672 -12.441 -0.281 1.439
C8 2.331 0.785 -1.953 2.366 0.795 -2.030 11.051 7.515 -2.983 0.346
C9 2.478 2.015 -1.220 2.540 1.947 -1.270 7.313 -3.797 -7.439 0.542
O10 3.585 2.747 -1.464 3.590 2.802 -1.395 -1.721 2.750 3.520 0.193
C11 4.552 2.406 -2.305 4.566 2.477 -2.364 3.512 4.187 -0.385 0.185
C12 1.642 2.287 -0.366 1.585 2.291 -0.312 -7.745 5.244 9.346 0.484
C13 0.469 1.511 -0.072 0.484 1.483 -0.101 4.265 -3.266 -6.011 0.165
C14 -1.241 -0.175 1.837 -1.325 -0.251 1.773 -11.076 -1.922 -10.568 0.876
C15 -0.115 -0.319 2.381 0.040 -0.357 2.387 18.932 4.482 0.299 1.383
C16 -1.049 -1.085 2.847 -1.088 -1.186 2.930 -6.278 -9.881 9.318 1.008
H17 -3.419 -3.613 -0.493 -3.492 -3.629 -0.338 -5.705 -3.937 -0.686 0.187
H18 -1.796 -3.290 -0.731 -1.709 -3.296 -0.709 2.687 -0.877 -1.151 0.107
H19 -4.776 -2.007 0.803 -4.794 -2.079 0.877 -1.427 -1.085 0.060 0.054
H20 -3.908 -1.028 2.071 -3.850 -1.196 2.083 -0.058 -0.840 -0.969 0.063
H21 -4.276 -0.393 0.561 -4.346 -0.388 0.604 -0.915 2.174 -1.280 0.010
H22 -1.227 -1.187 -1.623 -1.147 -1.119 -1.579 0.810 1.297 1.814 0.116
H23 1.197 -0.982 -2.378 1.110 -0.890 -2.417 0.442 3.253 1.162 0.108
H24 3.046 0.540 -2.777 3.079 0.510 -2.788 -0.483 0.217 1.122 -0.017
H25 4.124 2.367 -3.221 4.134 2.446 -3.366 -0.594 -0.331 -3.485 0.237
H26 5.014 1.531 -2.058 5.038 1.518 -2.144 1.559 -2.363 0.651 0.006
H27 5.455 3.378 -2.357 5.310 3.265 -2.315 -2.779 -2.987 0.349 0.378
H28 1.670 3.280 0.300 1.724 3.204 0.251 0.453 -2.159 -1.699 0.136
H29 -0.138 1.862 0.598 -0.251 1.778 0.633 -3.534 1.515 3.647 0.200
H30 -1.971 0.470 1.970 -1.887 0.644 2.013 -2.503 3.879 1.158 0.257
H31 0.340 0.589 2.852 0.395 0.473 2.979 -0.299 -1.116 0.204 0.069
H32 0.712 -0.823 1.745 0.799 -0.859 1.806 -1.225 0.942 1.040 -0.039
H33 -1.497 -0.962 3.912 -1.500 -0.920 3.892 0.694 0.342 -1.949 0.026
H34 -1.043 -2.240 2.713 -1.081 -2.244 2.709 0.122 2.170 -0.376 -0.006

Sum of the work: 9.470 eV. Energy above the relaxed shape: 8.872 eV

CC(=O)/C=C/C=C\C=C\B(O)O

atom x y z x0 y0 z0 Fx Fy Fz work
C1 -0.855 -3.395 0.821 -1.033 -3.405 0.832 -19.680 -0.686 -6.005 1.722
C2 -1.040 -3.581 -0.847 -1.031 -3.601 -0.664 -0.479 -1.518 6.493 0.607
O3 -1.505 -4.673 -1.105 -1.338 -4.672 -1.158 -0.049 0.214 -1.845 0.045
C4 -0.563 -2.509 -1.556 -0.654 -2.474 -1.538 1.424 4.742 -6.234 -0.038
C5 -0.140 -1.143 -1.133 -0.309 -1.251 -1.093 -4.611 -11.986 8.893 1.215
C6 0.078 -0.231 -1.945 0.052 -0.169 -1.981 1.830 8.770 -2.200 0.288
C7 0.290 1.088 -1.538 0.399 1.080 -1.599 3.700 2.127 -2.197 0.260
C8 0.585 1.572 -0.171 0.473 1.568 -0.238 -0.627 0.506 0.593 0.014
C9 0.952 2.926 0.094 0.826 2.829 0.080 -1.324 -3.360 1.452 0.236
B10 0.926 3.423 1.675 0.899 3.330 1.547 5.349 11.294 -12.903 0.228
O11 0.538 2.646 2.400 0.585 2.451 2.548 -5.775 -13.378 16.832 2.414
O12 1.182 4.712 1.968 1.272 4.628 1.757 -4.040 -7.243 -24.301 2.686
H13 -1.333 -4.154 1.219 -1.317 -4.339 1.305 -0.689 -4.397 1.947 0.485
H14 -1.856 -2.582 1.323 -1.738 -2.623 1.114 3.188 -1.407 -1.789 0.404
H15 -0.092 -3.084 0.934 -0.046 -3.102 1.181 17.400 6.615 3.879 0.820
H16 -0.640 -2.599 -2.869 -0.673 -2.694 -2.599 0.323 0.058 3.932 0.523
H17 -0.297 -1.042 0.033 -0.301 -1.061 -0.028 0.692 0.204 -2.487 0.073
H18 0.116 -0.518 -2.902 0.039 -0.398 -3.041 0.130 -0.334 -3.724 0.234
H19 0.833 1.818 -2.449 0.649 1.798 -2.372 -2.176 -1.845 2.647 0.321
H20 0.395 0.770 0.671 0.234 0.884 0.568 0.526 2.045 -1.516 0.152
H21 0.974 3.520 -0.780 1.066 3.512 -0.729 0.298 0.847 -0.647 -0.006
H22 0.566 2.710 3.500 0.646 2.805 3.435 -0.225 0.042 -4.813 0.149
H23 1.326 4.963 2.648 1.301 4.904 2.673 4.813 8.689 23.991 -0.017

Sum of the work: 12.815 eV. Energy above the relaxed shape: 11.965 eV

O/N=C(\F)CCl

atom x y z x0 y0 z0 Fx Fy Fz work
O1 1.840 1.260 0.506 1.873 1.202 0.563 1.312 -0.771 0.161 0.049
N2 0.514 0.999 0.362 0.514 1.015 0.344 -0.823 1.595 -0.328 0.016
C3 0.255 -0.175 -0.007 0.245 -0.188 0.051 0.121 -0.283 0.912 0.028
F4 1.185 -1.111 -0.029 1.166 -1.137 -0.038 0.238 -0.449 -0.496 0.006
C5 -1.135 -0.623 -0.241 -1.148 -0.622 -0.199 0.532 -0.618 1.618 0.030
Cl6 -1.350 -1.144 -1.846 -1.348 -1.149 -1.891 -0.292 -0.554 -1.966 0.045
H7 1.970 2.166 0.795 1.920 2.140 0.756 -0.789 0.012 -0.044 0.020
H8 -1.388 -1.465 0.407 -1.402 -1.469 0.430 0.259 0.082 0.018 -0.002
H9 -1.809 0.155 -0.012 -1.820 0.207 -0.016 -0.557 0.986 0.125 0.028

Sum of the work: 0.220 eV. Energy above the relaxed shape: 0.219 eV